# Bond lengths and angles, calculated (gas phase, atoms numbered as in the SMILES, hydrogens last)

## CC(=O)N[C@]1(S(N)(=O)=O)CC[C@@H](CN)c2cc(N(C)CCl)[nH]c21

{"bond": "C1-C2", "length_angstrom": 1.504}
{"bond": "C2=O3", "length_angstrom": 1.229}
{"bond": "C2-N4", "length_angstrom": 1.354}
{"bond": "N4-C5", "length_angstrom": 1.463}
{"bond": "C5-S6", "length_angstrom": 1.872}
{"bond": "S6-N7", "length_angstrom": 1.623}
{"bond": "S6=O8", "length_angstrom": 1.428}
{"bond": "S6=O9", "length_angstrom": 1.431}
{"bond": "C5-C10", "length_angstrom": 1.541}
{"bond": "C10-C11", "length_angstrom": 1.525}
{"bond": "C11-C12", "length_angstrom": 1.529}
{"bond": "C12-C13", "length_angstrom": 1.526}
{"bond": "C13-N14", "length_angstrom": 1.463}
{"bond": "C12-C15", "length_angstrom": 1.499}
{"bond": "C15:C16", "length_angstrom": 1.426}
{"bond": "C16:C17", "length_angstrom": 1.379}
{"bond": "C17-N18", "length_angstrom": 1.400}
{"bond": "N18-C19", "length_angstrom": 1.453}
{"bond": "N18-C20", "length_angstrom": 1.400}
{"bond": "C20-Cl21", "length_angstrom": 1.859}
{"bond": "C17:N22", "length_angstrom": 1.360}
{"bond": "N22:C23", "length_angstrom": 1.378}
{"bond": "C23-C5", "length_angstrom": 1.481}
{"bond": "C23:C15", "length_angstrom": 1.376}

{"angle": "C1-C2-O3", "value_degrees": 121.2}
{"angle": "C1-C2-N4", "value_degrees": 115.2}
{"angle": "O3-C2-N4", "value_degrees": 123.6}
{"angle": "C2-N4-C5", "value_degrees": 126.8}
{"angle": "N4-C5-S6", "value_degrees": 107.3}
{"angle": "N4-C5-C10", "value_degrees": 106.3}
{"angle": "N4-C5-C23", "value_degrees": 115.3}
{"angle": "S6-C5-C10", "value_degrees": 107.2}
{"angle": "S6-C5-C23", "value_degrees": 112.1}
{"angle": "C10-C5-C23", "value_degrees": 108.3}
{"angle": "C5-S6-N7", "value_degrees": 109.2}
{"angle": "C5-S6-O8", "value_degrees": 107.2}
{"angle": "C5-S6-O9", "value_degrees": 105.3}
{"angle": "N7-S6-O8", "value_degrees": 106.2}

## CC(=O)N[C@]1(S(N)(=O)=O)CC[C@@H](Nc2ccco2)C1

{"bond": "C1-C2", "length_angstrom": 1.505}
{"bond": "C2=O3", "length_angstrom": 1.222}
{"bond": "C2-N4", "length_angstrom": 1.362}
{"bond": "N4-C5", "length_angstrom": 1.449}
{"bond": "C5-S6", "length_angstrom": 1.837}
{"bond": "S6-N7", "length_angstrom": 1.623}
{"bond": "S6=O8", "length_angstrom": 1.427}
{"bond": "S6=O9", "length_angstrom": 1.435}
{"bond": "C5-C10", "length_angstrom": 1.542}
{"bond": "C10-C11", "length_angstrom": 1.527}
{"bond": "C11-C12", "length_angstrom": 1.529}
{"bond": "C12-N13", "length_angstrom": 1.459}
{"bond": "N13-C14", "length_angstrom": 1.374}
{"bond": "C14:C15", "length_angstrom": 1.361}
{"bond": "C15:C16", "length_angstrom": 1.436}
{"bond": "C16:C17", "length_angstrom": 1.351}
{"bond": "C17:O18", "length_angstrom": 1.375}
{"bond": "C12-C19", "length_angstrom": 1.531}
{"bond": "C19-C5", "length_angstrom": 1.552}
{"bond": "O18:C14", "length_angstrom": 1.357}

{"angle": "C1-C2-O3", "value_degrees": 121.8}
{"angle": "C1-C2-N4", "value_degrees": 115.2}
{"angle": "O3-C2-N4", "value_degrees": 123.0}
{"angle": "C2-N4-C5", "value_degrees": 124.9}
{"angle": "N4-C5-S6", "value_degrees": 109.9}
{"angle": "N4-C5-C10", "value_degrees": 113.1}
{"angle": "N4-C5-C19", "value_degrees": 108.8}
{"angle": "S6-C5-C10", "value_degrees": 112.3}
{"angle": "S6-C5-C19", "value_degrees": 107.3}
{"angle": "C10-C5-C19", "value_degrees": 105.1}
{"angle": "C5-S6-N7", "value_degrees": 108.9}
{"angle": "C5-S6-O8", "value_degrees": 105.7}
{"angle": "C5-S6-O9", "value_degrees": 106.7}
{"angle": "N7-S6-O8", "value_degrees": 108.4}

## CC(=O)N[C@]1(S(N)(=O)=O)CC[C@H]2N[C@@H](C(C)(C)C)NC[C@H]21

{"bond": "C1-C2", "length_angstrom": 1.505}
{"bond": "C2=O3", "length_angstrom": 1.221}
{"bond": "C2-N4", "length_angstrom": 1.363}
{"bond": "N4-C5", "length_angstrom": 1.445}
{"bond": "C5-S6", "length_angstrom": 1.851}
{"bond": "S6-N7", "length_angstrom": 1.630}
{"bond": "S6=O8", "length_angstrom": 1.437}
{"bond": "S6=O9", "length_angstrom": 1.433}
{"bond": "C5-C10", "length_angstrom": 1.533}
{"bond": "C10-C11", "length_angstrom": 1.528}
{"bond": "C11-C12", "length_angstrom": 1.534}
{"bond": "C12-N13", "length_angstrom": 1.449}
{"bond": "N13-C14", "length_angstrom": 1.456}
{"bond": "C14-C15", "length_angstrom": 1.541}
{"bond": "C15-C16", "length_angstrom": 1.528}
{"bond": "C15-C17", "length_angstrom": 1.528}
{"bond": "C15-C18", "length_angstrom": 1.527}
{"bond": "C14-N19", "length_angstrom": 1.484}
{"bond": "N19-C20", "length_angstrom": 1.458}
{"bond": "C20-C21", "length_angstrom": 1.534}
{"bond": "C21-C5", "length_angstrom": 1.549}
{"bond": "C21-C12", "length_angstrom": 1.556}

{"angle": "C1-C2-O3", "value_degrees": 122.4}
{"angle": "C1-C2-N4", "value_degrees": 115.1}
{"angle": "O3-C2-N4", "value_degrees": 122.5}
{"angle": "C2-N4-C5", "value_degrees": 124.2}
{"angle": "N4-C5-S6", "value_degrees": 108.5}
{"angle": "N4-C5-C10", "value_degrees": 115.2}
{"angle": "N4-C5-C21", "value_degrees": 109.0}
{"angle": "S6-C5-C10", "value_degrees": 111.5}
{"angle": "S6-C5-C21", "value_degrees": 110.5}
{"angle": "C10-C5-C21", "value_degrees": 102.0}
{"angle": "C5-S6-N7", "value_degrees": 103.7}
{"angle": "C5-S6-O8", "value_degrees": 110.5}
{"angle": "C5-S6-O9", "value_degrees": 105.5}
{"angle": "N7-S6-O8", "value_degrees": 104.4}